Bond lengths and angles, calculated (isolated molecules, atoms numbered as in the SMILES, hydrogens last)

ONc1cnccn1:

| bond | length (Å) |
| --- | --- |
| O1-N2 | 1.417 |
| N2-C3 | 1.398 |
| C3:C4 | 1.401 |
| C4:N5 | 1.326 |
| N5:C6 | 1.338 |
| C6:C7 | 1.385 |
| C7:N8 | 1.335 |
| N8:C3 | 1.326 |
| O1-H9 | 0.960 |
| N2-H10 | 1.013 |
| C4-H11 | 1.079 |
| C6-H12 | 1.081 |
| C7-H13 | 1.081 |

| angle | value (degrees) |
| --- | --- |
| O1-N2-C3 | 111.9 |
| N2-C3-C4 | 122.4 |
| N2-C3-N8 | 115.1 |
| C4-C3-N8 | 122.3 |
| C3-C4-N5 | 121.1 |
| C4-N5-C6 | 116.8 |
| N5-C6-C7 | 121.6 |
| C6-C7-N8 | 122.1 |
| C7-N8-C3 | 116.0 |

ONc1cncnc1:

| bond | length (Å) |
| --- | --- |
| O1-N2 | 1.422 |
| N2-C3 | 1.407 |
| C3:C4 | 1.390 |
| C4:N5 | 1.334 |
| N5:C6 | 1.330 |
| C6:N7 | 1.335 |
| N7:C8 | 1.329 |
| C8:C3 | 1.392 |
| O1-H9 | 0.960 |
| N2-H10 | 1.012 |
| C4-H11 | 1.080 |
| C6-H12 | 1.081 |
| C8-H13 | 1.085 |

| angle | value (degrees) |
| --- | --- |
| O1-N2-C3 | 111.1 |
| N2-C3-C4 | 123.4 |
| N2-C3-C8 | 119.9 |
| C4-C3-C8 | 116.6 |
| C3-C4-N5 | 121.7 |
| C4-N5-C6 | 116.7 |
| N5-C6-N7 | 126.6 |
| C6-N7-C8 | 116.1 |
| N7-C8-C3 | 122.3 |